A distorted molecule: calculated positions (Å), displacements from the relaxed shape (Å), forces (eV/Å, ±0.009) and work on the way back, half of force times distance (eV); atoms in the order of the SMILES, hydrogens last

CC(C)/C(O)=C\C(=O)Cc1ccco1

atom x y z dx dy dz Fx Fy Fz work
C1 0.11 0.36 -3.53 0.04 -0.04 -0.09 -0.09 -0.22 2.76 0.12
C2 0.04 -0.68 -2.37 -0.02 0.02 0.02 3.89 -0.85 -2.59 0.07
C3 0.70 -2.01 -2.91 0.00 -0.03 0.01 -0.81 1.20 0.63 0.01
C4 0.78 -0.34 -1.15 -0.01 -0.08 0.00 1.23 2.99 2.53 0.13
O5 1.96 0.38 -1.42 -0.02 0.07 0.02 -1.20 -1.24 -0.74 0.04
C6 0.39 -0.39 0.19 0.01 0.00 0.06 -1.86 -1.86 -4.96 0.16
C7 -0.89 -0.97 0.59 -0.01 0.03 0.02 0.83 -0.37 -0.38 0.01
O8 -1.62 -1.63 -0.14 0.01 0.02 0.00 -0.06 0.24 0.07 0.00
C9 -1.21 -0.84 2.04 0.00 0.01 -0.01 -2.04 2.07 1.48 0.00
C10 -0.83 0.46 2.73 -0.05 0.03 0.06 -0.20 -2.06 -2.14 0.09
C11 0.12 0.77 3.60 0.01 0.02 -0.04 0.30 0.73 0.86 0.01
C12 0.13 2.20 3.65 0.03 0.02 -0.09 2.47 -0.63 3.50 0.13
C13 -0.79 2.60 2.82 0.00 -0.02 0.00 -1.31 2.39 -1.88 0.02
O14 -1.35 1.57 2.20 -0.01 0.01 0.05 -1.37 -0.21 -1.06 0.02
H15 -0.32 1.24 -3.13 0.05 -0.08 -0.07 -0.25 1.35 0.32 0.07
H16 1.09 0.57 -3.84 0.01 -0.05 -0.05 1.27 0.14 -0.32 -0.01
H17 -0.49 0.13 -4.35 0.04 0.05 -0.05 -1.01 -1.06 -1.40 0.01
H18 -0.91 -0.86 -2.10 0.05 0.07 -0.01 -3.20 -0.75 0.73 0.11
H19 0.16 -2.25 -3.80 -0.02 0.06 0.02 -0.32 -0.63 -0.47 0.02
H20 0.64 -2.77 -2.15 -0.01 0.01 0.04 -0.15 -0.54 0.08 0.00
H21 1.73 -1.86 -3.18 -0.02 -0.05 0.00 0.45 0.26 -0.01 0.01
H22 2.46 0.54 -0.63 0.04 -0.01 0.00 -0.06 -0.05 0.48 0.00
H23 0.99 0.06 0.85 -0.02 0.04 -0.06 1.93 1.39 2.47 0.07
H24 -2.31 -0.94 2.17 -0.02 0.05 0.03 0.85 -0.45 -0.19 0.02
H25 -0.68 -1.59 2.57 0.05 0.07 -0.02 0.34 -1.18 0.48 0.04
H26 0.64 0.12 4.24 -0.05 0.06 0.02 0.64 -0.61 0.38 0.03
H27 0.70 2.72 4.43 0.02 -0.08 0.02 -0.42 0.10 -1.02 0.02
H28 -1.14 3.56 2.44 -0.01 -0.03 -0.08 0.15 -0.17 0.42 0.02

Sum of the work: 1.22 eV. Energy above the relaxed shape: 1.22 eV